## Geometry of C[S@](=O)[C@@H](C#N)C[C@@H]1CO1, C6H9NO2S (calculated, gas phase, Å, at the energy minimum)

19
C[S@](=O)[C@@H](C#N)C[C@@H]1CO1
H -0.9611 1.9055 2.5453
N 1.4704 0.6617 2.8188
H 0.4046 -2.1531 -3.4343
H 1.6563 -1.2455 -0.0829
C 0.0799 -1.1223 -1.5123
C 0.3846 0.3877 0.4590
H 0.0734 -1.7361 0.5394
C 0.8895 -1.7236 -2.5681
C -1.3786 2.1677 1.5754
O -2.0198 -0.3867 1.3413
O 0.7732 -0.3011 -2.4580
C 0.5899 -1.0229 -0.1039
C 1.0043 0.5329 1.7677
H -2.4080 2.5004 1.6786
H -0.9971 -1.1197 -1.6396
S -1.4358 0.7079 0.5391
H 0.7937 1.1310 -0.2287
H 1.8656 -2.1201 -2.3192
H -0.7849 2.9364 1.0824

Rotational constants (GHz): 1.794, 0.769, 0.640